**Calculated geometry of C=CCC(=O)CC(=O)[C@@H]1N[C@@H]2CCSC[C@@H]2CS1, C13H19NO2S2 (gas phase, Å, at the energy minimum)**

Rotational constants (GHz): 0.769, 0.172, 0.164

37
C13H19NO2S2
C 2.6933 -0.4837 -0.8816
H 1.6870 -1.8135 -3.8864
H -2.1776 1.2969 3.8954
C 2.7769 -1.3273 -2.1380
S 0.1320 1.6206 -0.3544
H -2.1156 1.3780 -1.0273
H -0.3123 -1.0307 1.4399
C 2.0209 1.4305 -4.0664
C 0.9287 0.3816 0.7897
H 3.5095 -0.7591 -0.2116
H -2.7418 1.6733 1.2342
H 2.7893 0.5743 -1.1339
H 0.8853 -0.6022 -2.8572
C -1.5570 0.4604 3.5681
H -0.6915 0.4001 4.2305
H -1.8026 -1.6895 3.3697
O 0.7237 -1.7112 -0.3105
O 3.5807 -2.2219 -2.2481
C -1.4901 0.8287 -0.3259
H -0.5961 1.7560 2.2034
H 1.7757 0.9168 1.2205
C 2.4725 0.1773 -4.0552
H 3.3621 -0.0834 -4.6165
C -2.1279 0.7833 1.0785
H 1.1413 1.7130 -3.5025
H -2.7012 -0.9762 4.7048
C -3.0354 -0.4464 1.1108
C -2.3771 -0.8137 3.6784
H 2.5184 2.1992 -4.6399
N 0.0483 -0.1487 1.7902
C 1.3938 -0.7127 -0.1488
H -2.4591 -1.3455 0.8729
H -3.8117 -0.3570 0.3505
C -1.0380 0.7595 2.1659
H -1.3672 -0.1838 -0.7163
C 1.8408 -0.9336 -3.2643
S -3.8779 -0.7093 2.6814